Enthalpies of isomers (calculated, gas phase, 298.15 K)

**C10H17NO (±0.5 kcal/mol)**

isomer                            enthalpy above the lowest of these (kcal/mol)
CCc1[nH]c(C(C)C)c(C)c1O           0.0
C=C(/C=C/C(C)(C)C)NC(C)=O         4.6
NC[C@@H]1C[C@H](C2CC2)CCC1=O      14.0
C=CCCC(=O)N(C)CC1CC1              29.6
CC(=O)C/C=C/[C@@H]1C[C@@H]1N(C)C  41.2
C#CN1CCO[C@@H](C(C)(C)C)C1        52.3

**C12H18N2S3 (±0.7 kcal/mol)**

isomer                                   enthalpy above the lowest of these (kcal/mol)
c1nc(C[C@@H]2CCCC[C@@H]3SCC[C@H]3S2)ns1  0.0
CSc1cncc(SC[C@@H]2CCCCCS2)n1             8.3

**C14H18ClFN2O2 (±0.3 kcal/mol)**

isomer                                          enthalpy above the lowest of these (kcal/mol)
Cc1cc(CO)cc(OCN2C[C@@]3(Cl)N[C@H]3C[C@@H]2F)c1  0.0
Cc1cc(CO)cc(OCN2C[C@@]3(Cl)N[C@H]3C[C@H]2F)c1   3.9

**C9H10N2O2Si (±0.6 kcal/mol)**

isomer                                   enthalpy above the lowest of these (kcal/mol)
O=C1NC(=O)[C@@H](c2ccncc2)[C@@H]1[SiH3]  0.0
N#Cc1ccc(N[C@@H]([SiH3])C(=O)O)cc1       13.3

**C7H9FO4 (±0.5 kcal/mol)**

isomer                 enthalpy above the lowest of these (kcal/mol)
CC(=O)OC(=O)CCC(=O)CF  0.0
O=C(O)CC(=O)CCC(=O)CF  0.3
COC(=O)C(=O)CCC(=O)CF  17.2

**C10H22N2O5S (±0.3 kcal/mol)**

isomer                                        enthalpy above the lowest of these (kcal/mol)
C[C@@]1(OCCCO)[C@H](NO)CCC[C@@H]1S(N)(=O)=O   0.0
C[C@@]1(OCCCO)[C@@H](NO)CCC[C@H]1S(N)(=O)=O   0.4
C[C@]1(OCCCO)[C@@H](NO)CCC[C@@H]1S(N)(=O)=O   1.3
C[C@@]1(OCCCO)[C@@H](NO)CCC[C@@H]1S(N)(=O)=O  1.6

**C9H9N5S2 (±0.3 kcal/mol)**

isomer                     enthalpy above the lowest of these (kcal/mol)
C(=C/c1cncnn1)/CSCc1nncs1  0.0
C(=C\c1cncnn1)/CSCc1nncs1  0.0

**C12H19NO (±0.6 kcal/mol)**

isomer                                        enthalpy above the lowest of these (kcal/mol)
Cc1ccc([C@@](N)(O)CC(C)C)cc1                  0.0
CC(C)(C)c1ccc(CO)c(CN)c1                      6.4
CC(C)[C@@H](CO)Cc1ccc(N)cc1                   6.8
CC(C)(C)COCc1ccc(N)cc1                        11.0
CC(C)(C)COc1cccc(CN)c1                        12.7
CC(C)[C@@H](CN)COc1ccccc1                     18.1
CCC[C@@H](CN)c1ccc(OC)cc1                     18.1
COCC[C@@H](CN)c1ccc(C)cc1                     20.3
COc1ccc(CCCN(C)C)cc1                          29.5
O=C[C@@H]1C[C@@H]2NCC[C@H]2C[C@@H]2CC[C@H]21  34.4
C(=N/[C@@H]1C[C@@H]2CCC[C@@H]2O1)/C1CCC1      44.1
C=C[C@@H](C[C@H](C=C)C1CC1)NC(C)=O            46.0